**Bond lengths and angles (calculated, gas phase, atoms numbered as in the SMILES, hydrogens last)**

**CP(C)c1cc(/N=N\c2ccn[nH]2)ccc1CS[C@@H]1OCCS1**

bond     length (Å)
C1-P2    1.841
P2-C3    1.832
P2-C4    1.836
C4:C5    1.398
C5:C6    1.390
C6-N7    1.430
N7=N8    1.252
N8-C9    1.407
C9:C10   1.386
C10:C11  1.397
C11:N12  1.335
N12:N13  1.338
C6:C14   1.391
C14:C15  1.385
C15:C16  1.395
C16-C17  1.503
C17-S18  1.827
S18-C19  1.813
C19-O20  1.404
O20-C21  1.425
C21-C22  1.514
C22-S23  1.813
C16:C4   1.406
S23-C19  1.833
N13:C9   1.367

angle      value (degrees)
C1-P2-C3   98.8
C1-P2-C4   99.4
C3-P2-C4   102.3
P2-C4-C5   121.5
P2-C4-C16  119.8
C5-C4-C16  118.6
C4-C5-C6   120.8
C5-C6-N7   119.8
C5-C6-C14  120.6
N7-C6-C14  119.2
C6-N7-N8   121.3
N7-N8-C9   125.4
N8-C9-C10  120.6
N8-C9-N13  133.2

**CP(C)c1cc(NN)c2nc(Cl)ccc2c1**

bond      length (Å)
C1-P2     1.839
P2-C3     1.839
P2-C4     1.832
C4:C5     1.418
C5:C6     1.380
C6-N7     1.376
N7-N8     1.403
C6:C9     1.432
C9:N10    1.361
N10:C11   1.299
C11-Cl12  1.733
C11:C13   1.412
C13:C14   1.368
C14:C15   1.414
C15:C16   1.417
C16:C4    1.375
C15:C9    1.409

angle       value (degrees)
C1-P2-C3    98.8
C1-P2-C4    100.2
C3-P2-C4    100.8
P2-C4-C5    122.6
P2-C4-C16   117.4
C5-C4-C16   120.0
C4-C5-C6    121.5
C5-C6-N7    123.9
C5-C6-C9    118.7
N7-C6-C9    117.4
C6-N7-N8    120.8
C6-C9-N10   117.3
C6-C9-C15   119.7
N10-C9-C15  123.0

**CP(C)c1cc(NN)cc(C#N)n1**

bond     length (Å)
C1-P2    1.836
P2-C3    1.835
P2-C4    1.847
C4:C5    1.385
C5:C6    1.404
C6-N7    1.371
N7-N8    1.401
C6:C9    1.394
C9:C10   1.393
C10-C11  1.446
C11#N12  1.157
C10:N13  1.331
N13:C4   1.346

angle       value (degrees)
C1-P2-C3    98.9
C1-P2-C4    98.2
C3-P2-C4    98.6
P2-C4-C5    118.9
P2-C4-N13   118.2
C5-C4-N13   123.0
C4-C5-C6    120.1
C5-C6-N7    120.1
C5-C6-C9    117.3
N7-C6-C9    122.6
C6-N7-N8    122.2
C6-C9-C10   117.9
C9-C10-C11  118.2
C9-C10-N13  125.5

**CP(C)c1cc(NS(=O)(=O)C2(C(F)(F)F)CC2)cnn1**

bond     length (Å)
C1-P2    1.841
P2-C3    1.827
P2-C4    1.834
C4:C5    1.401
C5:C6    1.375
C6-N7    1.411
N7-S8    1.645
S8=O9    1.419
S8=O10   1.424
S8-C11   1.772
C11-C12  1.505
C12-F13  1.327
C12-F14  1.345
C12-F15  1.337
C11-C16  1.510
C16-C17  1.492
C6:C18   1.400
C18:N19  1.324
N19:N20  1.336
N20:C4   1.336
C17-C11  1.508

angle      value (degrees)
C1-P2-C3   100.1
C1-P2-C4   98.2
C3-P2-C4   100.2
P2-C4-C5   119.4
P2-C4-N20  117.7
C5-C4-N20  122.9
C4-C5-C6   117.1
C5-C6-N7   123.0
C5-C6-C18  117.1
N7-C6-C18  119.9
C6-N7-S8   122.0
N7-S8-O9   105.3
N7-S8-O10  107.5
N7-S8-C11  106.0